**Enthalpies of homolysis, calculated (isolated molecules, 298.15 K, ±1.9 kJ/mol)**

**COCCCC(=O)O**

bond: radicals formed; enthalpy of homolysis (kJ/mol)
- C-O: methyl radical, [CH3] + [O]CCCC(=O)O; 348.2
- C-O: methoxy radical, C[O] + [CH2]CCC(=O)O; 361.4
- C-C: [CH2]OC + [CH2]CC(=O)O; 364.5
- C-C: [CH2]COC + [CH2]C(=O)O; 365.0
- C-C: [CH2]CCOC + O=[C]O; 391.8
- C-O: COCCC[C]=O + hydroxyl radical, [OH]; 456.7
- C-H: [CH2]OCCCC(=O)O + hydrogen atom, [H]; 401.1
- C-H: CO[CH]CCC(=O)O + hydrogen atom, [H]; 397.9
- C-H: COC[CH]CC(=O)O + hydrogen atom, [H]; 420.1
- C-H: COCC[CH]C(=O)O + hydrogen atom, [H]; 394.2
- O-H: COCCCC([O])=O + hydrogen atom, [H]; 457.1

**CP(C)CN=C=S**

- C-P: methyl radical, [CH3] + C[P]CN=C=S; 320.3
- C-P: C[P]C + [CH2]N=C=S; 271.8
- C-N: [CH2]P(C)C + [N]=C=S; 292.3
- C-H: [CH2]P(C)CN=C=S + hydrogen atom, [H]; 410.5
- C-H: CP(C)[CH]N=C=S + hydrogen atom, [H]; 368.8

**C=NOC(=O)CC(F)F**

- N-O: C=[N] + [O]C(=O)CC(F)F; 214.8
- C-O: C=N[O] + O=[C]CC(F)F; 305.1
- C-C: C=NO[C]=O + [CH2]C(F)F; 383.8
- C-C: [CH2]C(=O)ON=C + F[CH]F; 378.1
- C-F: C=NOC(=O)C[CH]F + fluorine atom, [F]; 507.3
- C-H: [CH]=NOC(=O)CC(F)F + hydrogen atom, [H]; 438.9
- C-H: C=NOC(=O)[CH]C(F)F + hydrogen atom, [H]; 411.4
- C-H: C=NOC(=O)C[C](F)F + hydrogen atom, [H]; 430.1